**Calculated proton affinities (gas phase, 298.15 K, ±1.9 kJ/mol)**

**CNC(=O)CCl**

ion formed: atom; proton affinity (kJ/mol)
- CNC(=[OH+])CCl: O; 863

**Cc1cc(N)no1**

- Cc1cc(N)[nH+]o1: N; 912
- Cc1cc([NH3+])no1: N; 842

**CC(=S)CC(=O)O**

- CC(=S)CC(O)=[OH+]: O; 847
- CC(=[SH+])CC(=O)O: S; 829

**C#CCC(=S)OCO**

- C#CCC(=[SH+])OCO: S; 851
- C#CCC(=S)[OH+]CO: O; 752

**O=C(O)C#[N+][O-]**

- [O-][N+]#CC(O)=[OH+]: O; 739

**CCc1cc(S)nnn1**

- CCc1cc(S)nn[nH+]1: N; 907
- CCc1cc(S)n[nH+]n1: N; 904
- CCc1cc(S)[nH+]nn1: N; 888
- CCc1cc([SH2+])nnn1: S; 725

**CCCC(=O)CC(C)C**

- CCCC(=[OH+])CC(C)C: O; 843

**CC(=O)C(O)C(C)O**

- CC(=[OH+])C(O)C(C)O: O; 848
- CC(=O)C([OH2+])C(C)O: O; 825